Relaxed molecules: computed positions (Å); atoms in no particular order

atom x y z
Br1 1.182 1.831 2.572
H2 -0.553 3.315 1.610
H3 1.508 -0.607 -0.376
C4 0.370 2.931 1.200
H5 -2.733 -1.068 -0.793
H6 0.081 1.675 -2.746
H7 1.167 0.355 -2.299
C8 0.587 -1.119 -0.140
C9 0.955 1.880 -0.829
C10 -0.548 -2.862 1.097
C11 -0.628 -0.728 -0.690
C12 0.614 -2.190 0.754
O13 0.015 2.164 0.079
C14 -1.804 -1.396 -0.350
C15 0.379 1.013 -1.933
O16 -0.778 0.306 -1.575
H17 1.561 -2.488 1.183
H18 -0.516 -3.688 1.792
H19 -2.675 -2.970 0.798
H20 1.090 3.699 0.944
S21 2.489 2.405 -0.839
C22 -1.760 -2.457 0.538

SMILES: S=C(COc1ccccc1)OCBr


atom x y z
O1 -2.109 -1.764 -2.999
O2 0.002 -2.047 -3.409
H3 1.288 0.204 -2.928
C4 0.202 0.059 0.443
H5 1.041 -2.106 3.064
H6 1.961 -0.920 1.119
C7 0.026 1.887 -2.823
C8 1.051 -0.533 1.588
H9 2.124 0.149 3.339
H10 0.083 -2.492 1.641
H11 -1.844 -0.142 1.255
C12 -1.452 1.882 0.921
C13 -1.119 0.591 0.913
C14 0.333 0.609 -2.617
C15 -0.595 -0.338 -1.931
H16 0.578 0.960 3.082
H17 -1.551 0.135 -1.719
H18 -0.527 -1.344 2.837
H19 0.948 -1.438 -0.933
C20 0.368 -1.686 2.316
H21 0.722 2.560 -3.303
C22 -0.003 -0.969 -0.673
N23 -0.931 -1.473 -2.869
H24 -0.679 -1.757 -0.335
C25 1.455 0.552 2.578
H26 0.771 0.898 0.031
H27 -2.421 2.212 1.270
H28 -0.759 2.640 0.582
H29 1.966 1.375 2.077
H30 -0.930 2.291 -2.514

SMILES: C=C[C@H](C[C@@H](C=C)[N+](=O)[O-])C(C)C